# Calculated reaction enthalpies from bond strengths (isolated molecules, 298.15 K, bond dissociation enthalpies in kcal/mol, from a machine-learned potential, ±0.6 kcal/mol)

CC(C)c1cccc(C(C)(C)C)c1 + hydrogen, [H][H] -> isobutane, CC(C)C + isopropylbenzene, CC(C)c1ccccc1: ΔH -6.9 kcal/mol
  broken: C-C in CC(C)c1cccc(C(C)(C)C)c1 98.1, H-H in hydrogen, [H][H] 104.1
  formed: C-H in isobutane, CC(C)C 96.8, C-H in isopropylbenzene, CC(C)c1ccccc1 112.3